Calculated bond dissociation enthalpy by substituent (isolated molecules, 298.15 K, machine-learned potential, ±0.02 eV)

substituent: molecule; product; bond dissociation enthalpy (eV)
methylsulfonyl: CS(=O)(=O)CC(N)CCN; CS(=O)(=O)C[CH]CCN + [NH2]; 3.573
tert-butyl: CC(C)(C)CC(N)CCN; CC(C)(C)C[CH]CCN + [NH2]; 3.623
carbamoyl: NCCC(N)CC(N)=O; NCC[CH]CC(N)=O + [NH2]; 3.698
vinyl: C=CCC(N)CCN; C=CC[CH]CCN + [NH2]; 3.778
ethynyl: C#CCC(N)CCN; C#CC[CH]CCN + [NH2]; 3.796

methoxy: COc1cccnc1CO; COc1c[c]cnc1CO + [H]; 4.922
isopropyl: CC(C)c1cccnc1CO; CC(C)c1c[c]cnc1CO + [H]; 4.930
acetoxy: CC(=O)Oc1cccnc1CO; CC(=O)Oc1c[c]cnc1CO + [H]; 4.942
fluoro: OCc1ncccc1F; OCc1nc[c]cc1F + [H]; 4.946
ethynyl: C#Cc1cccnc1CO; C#Cc1c[c]cnc1CO + [H]; 4.951

methylthio: CSc1cccc(CCC(C)(C)C)c1; [CH2]c1cccc(SC)c1 + [CH2]C(C)(C)C; 3.348
hydroxymethyl: CC(C)(C)CCc1cccc(CO)c1; [CH2]C(C)(C)C + [CH2]c1cccc(CO)c1; 3.352
fluoro: CC(C)(C)CCc1cccc(F)c1; [CH2]C(C)(C)C + [CH2]c1cccc(F)c1; 3.354
acetamido: CC(=O)Nc1cccc(CCC(C)(C)C)c1; [CH2]c1cccc(NC(C)=O)c1 + [CH2]C(C)(C)C; 3.362
cyano: CC(C)(C)CCc1cccc(C#N)c1; [CH2]C(C)(C)C + [CH2]c1cccc(C#N)c1; 3.377